Conformers of CC(=O)[C@@H]1CC[C@H]1N(C)C (computed, gas phase, atoms numbered as in the SMILES, hydrogens last, ±0.1 kcal/mol)

conformer: shape, energy above the lowest (kcal/mol)
- 1: C1-C2-C4-C5 -99°; C6-C7-N8-C9 171°, 0.00
- 2: C1-C2-C4-C5 180°; C6-C7-N8-C9 -78°, 0.86
- 3: C1-C2-C4-C5 69°; C6-C7-N8-C9 -67°, 1.13
- 4: C1-C2-C4-C5 -67°; C6-C7-N8-C9 62°, 1.79
- 5: C1-C2-C4-C5 -89°; C6-C7-N8-C9 -70°, 2.28